## Calculated interaction energies (gas phase, molecules kept rigid in the shapes that they have in contact, zero with the same shapes far apart, ±0.4 kJ/mol)

### C=CCCC=C and CCO, C···H

{"distance_angstrom": 1.98, "interaction_energy_kj_per_mol": -10}
{"distance_angstrom": 2.18, "interaction_energy_kj_per_mol": -16}
{"distance_angstrom": 2.38, "interaction_energy_kj_per_mol": -18}
{"distance_angstrom": 2.58, "interaction_energy_kj_per_mol": -17}
{"distance_angstrom": 2.78, "interaction_energy_kj_per_mol": -15}
{"distance_angstrom": 3.08, "interaction_energy_kj_per_mol": -12}
{"distance_angstrom": 3.38, "interaction_energy_kj_per_mol": -10}
{"distance_angstrom": 3.88, "interaction_energy_kj_per_mol": -6}
{"distance_angstrom": 4.38, "interaction_energy_kj_per_mol": -4}
{"distance_angstrom": 5.38, "interaction_energy_kj_per_mol": -2}
{"distance_angstrom": 6.38, "interaction_energy_kj_per_mol": -1}
{"distance_angstrom": 8.38, "interaction_energy_kj_per_mol": 0}

### N#CC[SiH3] and CBr, C···Br

{"distance_angstrom": 3.26, "interaction_energy_kj_per_mol": -11}
{"distance_angstrom": 3.46, "interaction_energy_kj_per_mol": -18}
{"distance_angstrom": 3.66, "interaction_energy_kj_per_mol": -19}
{"distance_angstrom": 3.86, "interaction_energy_kj_per_mol": -18}
{"distance_angstrom": 4.06, "interaction_energy_kj_per_mol": -16}
{"distance_angstrom": 4.36, "interaction_energy_kj_per_mol": -13}
{"distance_angstrom": 4.66, "interaction_energy_kj_per_mol": -10}
{"distance_angstrom": 5.16, "interaction_energy_kj_per_mol": -7}
{"distance_angstrom": 5.66, "interaction_energy_kj_per_mol": -5}
{"distance_angstrom": 6.66, "interaction_energy_kj_per_mol": -2}
{"distance_angstrom": 7.66, "interaction_energy_kj_per_mol": -1}
{"distance_angstrom": 9.66, "interaction_energy_kj_per_mol": -1}

### Br and N#Cc1ccccc1, Br···N

{"distance_angstrom": 3.09, "interaction_energy_kj_per_mol": -11}
{"distance_angstrom": 3.29, "interaction_energy_kj_per_mol": -19}
{"distance_angstrom": 3.49, "interaction_energy_kj_per_mol": -21}
{"distance_angstrom": 3.69, "interaction_energy_kj_per_mol": -20}
{"distance_angstrom": 3.89, "interaction_energy_kj_per_mol": -17}
{"distance_angstrom": 4.19, "interaction_energy_kj_per_mol": -14}
{"distance_angstrom": 4.49, "interaction_energy_kj_per_mol": -10}
{"distance_angstrom": 4.99, "interaction_energy_kj_per_mol": -7}
{"distance_angstrom": 5.49, "interaction_energy_kj_per_mol": -5}
{"distance_angstrom": 6.49, "interaction_energy_kj_per_mol": -2}
{"distance_angstrom": 7.49, "interaction_energy_kj_per_mol": -1}
{"distance_angstrom": 9.49, "interaction_energy_kj_per_mol": -1}

### CN(C)/C=N/N and COC=O, C···C

{"distance_angstrom": 2.86, "interaction_energy_kj_per_mol": -13}
{"distance_angstrom": 3.06, "interaction_energy_kj_per_mol": -24}
{"distance_angstrom": 3.26, "interaction_energy_kj_per_mol": -27}
{"distance_angstrom": 3.46, "interaction_energy_kj_per_mol": -25}
{"distance_angstrom": 3.66, "interaction_energy_kj_per_mol": -22}
{"distance_angstrom": 3.96, "interaction_energy_kj_per_mol": -17}
{"distance_angstrom": 4.26, "interaction_energy_kj_per_mol": -13}
{"distance_angstrom": 4.76, "interaction_energy_kj_per_mol": -8}
{"distance_angstrom": 5.26, "interaction_energy_kj_per_mol": -5}
{"distance_angstrom": 6.26, "interaction_energy_kj_per_mol": -2}
{"distance_angstrom": 7.26, "interaction_energy_kj_per_mol": -1}
{"distance_angstrom": 9.26, "interaction_energy_kj_per_mol": 0}

### CNC(=O)N[SiH3] and CC(C)=O, H···O

{"distance_angstrom": 1.68, "interaction_energy_kj_per_mol": -21}
{"distance_angstrom": 1.88, "interaction_energy_kj_per_mol": -34}
{"distance_angstrom": 2.08, "interaction_energy_kj_per_mol": -36}
{"distance_angstrom": 2.28, "interaction_energy_kj_per_mol": -35}
{"distance_angstrom": 2.48, "interaction_energy_kj_per_mol": -31}
{"distance_angstrom": 2.78, "interaction_energy_kj_per_mol": -26}
{"distance_angstrom": 3.08, "interaction_energy_kj_per_mol": -20}
{"distance_angstrom": 3.58, "interaction_energy_kj_per_mol": -14}
{"distance_angstrom": 4.08, "interaction_energy_kj_per_mol": -10}
{"distance_angstrom": 5.08, "interaction_energy_kj_per_mol": -5}
{"distance_angstrom": 6.08, "interaction_energy_kj_per_mol": -3}
{"distance_angstrom": 8.08, "interaction_energy_kj_per_mol": -1}

### C1CC1N1CC1 and CN(C)C, C···N

{"distance_angstrom": 3.03, "interaction_energy_kj_per_mol": -8}
{"distance_angstrom": 3.23, "interaction_energy_kj_per_mol": -16}
{"distance_angstrom": 3.43, "interaction_energy_kj_per_mol": -19}
{"distance_angstrom": 3.63, "interaction_energy_kj_per_mol": -17}
{"distance_angstrom": 3.83, "interaction_energy_kj_per_mol": -15}
{"distance_angstrom": 4.13, "interaction_energy_kj_per_mol": -11}
{"distance_angstrom": 4.43, "interaction_energy_kj_per_mol": -8}
{"distance_angstrom": 4.93, "interaction_energy_kj_per_mol": -5}
{"distance_angstrom": 5.43, "interaction_energy_kj_per_mol": -3}
{"distance_angstrom": 6.43, "interaction_energy_kj_per_mol": -1}
{"distance_angstrom": 7.43, "interaction_energy_kj_per_mol": 0}
{"distance_angstrom": 9.43, "interaction_energy_kj_per_mol": 0}